Proton affinities (computed, isolated molecules, 298.15 K, from a machine-learned potential, ±0.5 kcal/mol)

**CCN1CCC(C(F)(F)F)CC1=O**

ion formed: atom; proton affinity (kcal/mol)
CCN1CCC(C(F)(F)F)CC1=[OH+]: O; 217.5

**Cn1ncc(N)n1**

Cn1ncc(N)[nH+]1: N; 211.3
Cn1ncc([NH3+])n1: N; 204.8

**C=CC(CN)CC(N)=O**

C=CC(C[NH3+])CC(N)=O: N; 236.0